**Calculated vibrations (gas phase, harmonic)**

CO[C@H]1C[C@@H](C(=O)O)NC[C@H]1F, C7H12FNO3:

Harmonic vibrations (cm^-1): 74, 94, 122, 137, 174, 205, 232, 260, 312, 351, 377, 418, 453, 511, 545, 569, 637, 674, 752, 768, 827, 834, 886, 932, 949, 987, 1014, 1066, 1109, 1111, 1138, 1149, 1185, 1190, 1204, 1229, 1252, 1264, 1287, 1333, 1344, 1369, 1380, 1392, 1409, 1420, 1435, 1477, 1489, 1496, 1502, 1506, 1517, 1839, 3011, 3014, 3041, 3052, 3062, 3075, 3091, 3122, 3131, 3152, 3553, 3562
Zero-point energy: 125.9 kcal/mol
Entropy at 298.15 K (vibrations below 60 cm^-1 counted as 60): 432.3 J/(mol K)
Rotational constants (GHz): 1.324, 0.855, 0.662

CO[C@H]1C[C@H](C(=O)O)S[C@H](CN)N1, C7H14N2O3S:

Harmonic vibrations (cm^-1): 22, 58, 80, 90, 112, 128, 155, 205, 229, 253, 263, 293, 321, 328, 355, 468, 493, 545, 583, 591, 633, 684, 692, 757, 770, 803, 866, 868, 914, 937, 974, 986, 1040, 1062, 1113, 1125, 1138, 1161, 1186, 1191, 1203, 1210, 1245, 1274, 1292, 1300, 1315, 1355, 1367, 1384, 1391, 1410, 1428, 1470, 1473, 1493, 1500, 1504, 1522, 1655, 1814, 2998, 3012, 3013, 3051, 3078, 3089, 3092, 3105, 3119, 3146, 3513, 3530, 3604, 3773
Zero-point energy: 141.8 kcal/mol
Entropy at 298.15 K (vibrations below 60 cm^-1 counted as 60): 492.7 J/(mol K)
Rotational constants (GHz): 0.879, 0.556, 0.395